# Computed acidities (gas phase, 298.15 K, from a machine-learned potential, ±0.03 eV)

## CNc1cc(OC(C)[Si](C)(C)C)c(NNCCO)c(SC)c1

ion formed,atom,deprotonation enthalpy (eV)
C[N-]c1cc(OC(C)[Si](C)(C)C)c(NNCCO)c(SC)c1,N,15.308
CNc1cc(OC(C)[Si](C)(C)C)c([N-]NCCO)c(SC)c1,N,15.435
CNc1cc(OC(C)[Si](C)(C)C)c(NNCC[O-])c(SC)c1,O,15.793
CNc1cc(OC(C)[Si](C)(C)C)c(N[N-]CCO)c(SC)c1,N,16.082

## CNc1cc([N+](=O)[O-])c(OC(=O)c2cc(NC(C)=O)n[nH]2)nn1

ion formed,atom,deprotonation enthalpy (eV)
CNc1cc([N+](=O)[O-])c(OC(=O)c2cc(NC(C)=O)n[n-]2)nn1,N,14.487
C[N-]c1cc([N+](=O)[O-])c(OC(=O)c2cc(NC(C)=O)n[nH]2)nn1,N,14.648
CNc1cc([N+](=O)[O-])c(OC(=O)c2cc([N-]C(C)=O)n[nH]2)nn1,N,14.966
[CH2-]C(=O)Nc1cc(C(=O)Oc2nnc(NC)cc2[N+](=O)[O-])[nH]n1,C,15.878

## CNc1cc2cccc(C(C)=O)c2c2ncoc12

ion formed,atom,deprotonation enthalpy (eV)
C[N-]c1cc2cccc(C(C)=O)c2c2ncoc12,N,15.107
[CH2-]C(=O)c1cccc2cc(NC)c3ocnc3c12,C,15.937